**Computed conformers (gas phase, atoms numbered as in the SMILES, hydrogens last, machine-learned potential, ±0.4 kJ/mol)**

**C(=C/[C@@H]1CC[C@@H]2C[C@@H]2SC1)/c1cn[nH]c1**

conformer	shape	relative energy (kJ/mol)
1	C1-C2-C3-C4 -151°; C2-C1-C11-C12 162°	0.00
2	C1-C2-C3-C4 -152°; C2-C1-C11-C12 170°	9.01
3	C1-C2-C3-C4 -98°; C2-C1-C11-C12 23°	9.55
4	C1-C2-C3-C4 -96°; C2-C1-C11-C12 -159°	10.26

**C(=C/[C@@H]1CC[C@@H]2CC[C@@]23CCC[C@H]13)/c1cnon1**

conformer	shape	relative energy (kJ/mol)
1	C1-C2-C3-C4 -140°; C2-C1-C14-C15 164°	0.00
2	C1-C2-C3-C4 -139°; C2-C1-C14-C15 -18°	1.30
3	C1-C2-C3-C4 -144°; C2-C1-C14-C15 172°; C2 on C3 axial; C7 on C6 axial; C8 on C9 axial; C10 on C9 equatorial; C12 on C13 equatorial	1.66
4	C1-C2-C3-C4 -94°; C2-C1-C14-C15 -160°	2.26